# Computed reaction thermochemistry (isolated molecules, 298.15 K, ±0.03 eV)

reaction	heat of reaction (eV)	ΔG (eV)
O=C1C=C([SiH3])C(=O)O1 + O (water) → O=C1OC(=O)C([SiH3])C1O	-0.301	0.204
O=C1C=C([SiH3])C(=O)O1 + Cl (hydrogen chloride) → O=C1CC([SiH3])(Cl)C(=O)O1	-0.279	0.192
O=C1C=C(c2ccc(Cl)cc2)C(=O)O1 + ClCl (chlorine) → O=C1C=C(c2ccc(Cl)cc2Cl)C(=O)O1 + Cl (hydrogen chloride)	-1.146	-1.113
O=C1C=C(c2ccc(Cl)cc2)C(=O)O1 + [H][H] (hydrogen) → O=C1CC(c2ccc(Cl)cc2)C(=O)O1	-0.976	-0.602
O=C1C=C(c2ccc(F)cc2)C(=O)O1 + O[N+](=O)[O-] (nitric acid) → O=C1C=C(c2ccc(F)c([N+](=O)[O-])c2)C(=O)O1 + O (water)	-0.929	-0.864
O=C1C=C(c2ccc(F)cc2)C(=O)O1 + O (water) → O=C1CC(O)(c2ccc(F)cc2)C(=O)O1	-0.162	0.335
O=C1C=C(c2cccs2)C(=O)O1 + O (water) → O=C1CC(O)(c2cccs2)C(=O)O1	-0.093	0.400
O=C1C=C(c2cccs2)C(=O)O1 + Br (hydrogen bromide) → O=C1OC(=O)C(c2cccs2)C1Br	-0.113	0.353
O=C1C=C(c2ccncc2)C(=O)O1 + Cl (hydrogen chloride) → O=C1CC(Cl)(c2ccncc2)C(=O)O1	-0.171	0.300
O=C1C=C(c2ccncc2)C(=O)O1 + Cl (hydrogen chloride) → O=C1OC(=O)C(c2ccncc2)C1Cl	-0.145	0.317
O=C1C=CC(=O)O1 + Cl (hydrogen chloride) → O=C1CC(Cl)C(=O)O1	-0.368	0.061
O=C1C=CC(=O)O1 + Br (hydrogen bromide) → O=C1CC(Br)C(=O)O1	-0.479	-0.044